**Calculated conformers (isolated molecules, atoms numbered as in the SMILES, hydrogens last, ±0.1 kcal/mol)**

**C=Cc1cc(C)c(C(N)=O)c(C(F)(F)N(N)C(N)=O)c1C**

conformer: shape, relative energy (kcal/mol)
- 1: C1-C2-C3-C4 36°; C5-C7-C8-N9 98°; C7-C8-N9-H29 23°; C7-C11-C12-F13 -117°; C11-C12-N15-N16 156°; hydrogen bond N9-H···O19 2.00 Å, 0.00
- 2: C1-C2-C3-C4 -41°; C5-C7-C8-N9 99°; C7-C8-N9-H29 23°; C7-C11-C12-F13 -118°; C11-C12-N15-N16 155°; hydrogen bond N9-H···O19 1.99 Å, 0.43
- 3: C1-C2-C3-C4 -36°; C5-C7-C8-N9 -75°; C7-C8-N9-H29 -23°; C7-C11-C12-F13 -137°; C11-C12-N15-N16 -30°; hydrogen bond N16-H···O10 2.03 Å, 2.06
- 4: C1-C2-C3-C4 43°; C5-C7-C8-N9 -71°; C7-C8-N9-H29 -17°; C7-C11-C12-F13 -160°; C11-C12-N15-N16 -128°; hydrogen bond N16-H···O10 2.06 Å, 3.06

**C[C@H](C/C=C/[C@H]1C[C@@H]2CC[C@H](CCO)[C@H]2CN1)N(N)c1nnon1**

- 1: C1-C2-C3-C4 -172°; C2-C3-C4-C5 -86°; C4-C5-C6-C7 -137°; C10-C11-C12-C13 180°; C11-C12-C13-O14 -62°; C5 on C6 axial; C9 on C8 equatorial; C11 on C15 equatorial, 0.00
- 2: C1-C2-C3-C4 -71°; C2-C3-C4-C5 -118°; C4-C5-C6-C7 -141°; C10-C11-C12-C13 65°; C11-C12-C13-O14 178°; C5 on C6 axial; C9 on C8 equatorial; C11 on C15 equatorial, 1.15
- 3: C1-C2-C3-C4 -72°; C2-C3-C4-C5 -113°; C4-C5-C6-C7 12°; C10-C11-C12-C13 76°; C11-C12-C13-O14 -60°; C5 on C6 axial; C9 on C8 equatorial; C11 on C15 equatorial, 3.37
- 4: C1-C2-C3-C4 63°; C2-C3-C4-C5 -118°; C4-C5-C6-C7 -138°; C10-C11-C12-C13 65°; C11-C12-C13-O14 178°; C5 on C6 axial; C9 on C8 equatorial; C11 on C15 equatorial, 3.39
- 5: C1-C2-C3-C4 -79°; C2-C3-C4-C5 -116°; C4-C5-C6-C7 130°; C10-C11-C12-C13 180°; C11-C12-C13-O14 82°; C5 on C6 axial; C9 on C8 equatorial; C11 on C15 equatorial, 5.98

**C[C@H](C/C=C/[C@H]1C[C@@H]2CC[C@H](CCO)[C@@H]2CN1)N(N)c1nnon1**

- 1: C1-C2-C3-C4 66°; C2-C3-C4-C5 -119°; C4-C5-C6-C7 119°; C10-C11-C12-C13 73°; C11-C12-C13-O14 -67°; C5 on C6 equatorial; C9 on C8 axial; C11 on C15 equatorial, 0.00
- 2: C1-C2-C3-C4 173°; C2-C3-C4-C5 -7°; C4-C5-C6-C7 -109°; C10-C11-C12-C13 177°; C11-C12-C13-O14 -61°; C5 on C6 equatorial; C9 on C8 axial; C11 on C15 equatorial, 2.20
- 3: C1-C2-C3-C4 -67°; C2-C3-C4-C5 -114°; C4-C5-C6-C7 -94°; C10-C11-C12-C13 -27°; C11-C12-C13-O14 -71°; hydrogen bond O14-H···N17 1.89 Å, 3.78
- 4: C1-C2-C3-C4 -174°; C2-C3-C4-C5 -94°; C4-C5-C6-C7 131°; C10-C11-C12-C13 174°; C11-C12-C13-O14 -65°, 3.80
- 5: C1-C2-C3-C4 -67°; C2-C3-C4-C5 -117°; C4-C5-C6-C7 -108°; C10-C11-C12-C13 174°; C11-C12-C13-O14 -65°, 5.25